**Computed deprotonation enthalpies (gas phase, 298.15 K, from a machine-learned potential, ±0.5 kcal/mol)**

**O=C(C=CCS)CS**

ion formed: atom, deprotonation enthalpy (kcal/mol)
O=C(C=CC[S-])CS: S, 338.2
O=C(C=CCS)C[S-]: S, 339.5
O=C(C=CCS)[CH-]S: C, 344.1

**CC(=O)NCC(=O)S**

CC(=O)NCC(=O)[S-]: S, 323.5
CC(=O)N[CH-]C(=O)S: C, 347.4

**CSC1CCC(O)CC1**

CSC1CCC([O-])CC1: O, 369.8

**N#Cc1cc(S)[nH]n1**

N#Cc1cc([S-])[nH]n1: S, 319.0
N#Cc1cc(S)[n-]n1: N, 329.2

**CC(=O)OCOC=O**

[CH2-]C(=O)OCOC=O: C, 358.1

**C#CC=CCCO**

[C-]#CC=CCCO: C, 366.0
C#CC=CCC[O-]: O, 370.5